Bond dissociation enthalpies (computed, gas phase, 298.15 K, some bonds left out, machine-learned potential, ±0.5 kcal/mol):

**CC(=O)CC(=O)CC(=O)c1ccc(Cl)cc1**

{"bond": "C-H", "radicals_formed": "CC(=O)CC(=O)CC(=O)c1c[c]c(Cl)cc1 + [H] (hydrogen atom)", "bond_dissociation_enthalpy_kcal_per_mol": 114.6}
{"bond": "C-H", "radicals_formed": "CC(=O)CC(=O)CC(=O)c1[c]cc(Cl)cc1 + [H] (hydrogen atom)", "bond_dissociation_enthalpy_kcal_per_mol": 112.6}
{"bond": "C-C", "radicals_formed": "CC(=O)CC(=O)C[C]=O + Clc1cc[c]cc1", "bond_dissociation_enthalpy_kcal_per_mol": 99.2}
{"bond": "C-Cl", "radicals_formed": "CC(=O)CC(=O)CC(=O)c1cc[c]cc1 + [Cl] (chlorine atom)", "bond_dissociation_enthalpy_kcal_per_mol": 96.9}
{"bond": "C-H", "radicals_formed": "[CH2]C(=O)CC(=O)CC(=O)c1ccc(Cl)cc1 + [H] (hydrogen atom)", "bond_dissociation_enthalpy_kcal_per_mol": 96.8}
{"bond": "C-H", "radicals_formed": "CC(=O)[CH]C(=O)CC(=O)c1ccc(Cl)cc1 + [H] (hydrogen atom)", "bond_dissociation_enthalpy_kcal_per_mol": 91.0}
{"bond": "C-H", "radicals_formed": "CC(=O)CC(=O)[CH]C(=O)c1ccc(Cl)cc1 + [H] (hydrogen atom)", "bond_dissociation_enthalpy_kcal_per_mol": 90.9}
{"bond": "C-C", "radicals_formed": "[CH3] (methyl radical) + O=[C]CC(=O)CC(=O)c1ccc(Cl)cc1", "bond_dissociation_enthalpy_kcal_per_mol": 85.8}
{"bond": "C-C", "radicals_formed": "[CH2]C(C)=O + O=[C]CC(=O)c1ccc(Cl)cc1", "bond_dissociation_enthalpy_kcal_per_mol": 79.4}
{"bond": "C-C", "radicals_formed": "CC(=O)C[C]=O + [CH2]C(=O)c1ccc(Cl)cc1", "bond_dissociation_enthalpy_kcal_per_mol": 79.0}
{"bond": "C-C", "radicals_formed": "[CH2]C(=O)CC(C)=O + O=[C]c1ccc(Cl)cc1", "bond_dissociation_enthalpy_kcal_per_mol": 78.4}
{"bond": "C-C", "radicals_formed": "C[C]=O (acetyl radical) + [CH2]C(=O)CC(=O)c1ccc(Cl)cc1", "bond_dissociation_enthalpy_kcal_per_mol": 77.0}

**CC(=O)CC(=O)Cl**

{"bond": "C-H", "radicals_formed": "[CH2]C(=O)CC(=O)Cl + [H] (hydrogen atom)", "bond_dissociation_enthalpy_kcal_per_mol": 96.2}
{"bond": "C-H", "radicals_formed": "CC(=O)[CH]C(=O)Cl + [H] (hydrogen atom)", "bond_dissociation_enthalpy_kcal_per_mol": 92.0}
{"bond": "C-C", "radicals_formed": "[CH3] (methyl radical) + O=[C]CC(=O)Cl", "bond_dissociation_enthalpy_kcal_per_mol": 85.9}
{"bond": "C-Cl", "radicals_formed": "CC(=O)C[C]=O + [Cl] (chlorine atom)", "bond_dissociation_enthalpy_kcal_per_mol": 83.0}
{"bond": "C-C", "radicals_formed": "[CH2]C(C)=O + O=[C]Cl", "bond_dissociation_enthalpy_kcal_per_mol": 78.3}
{"bond": "C-C", "radicals_formed": "C[C]=O (acetyl radical) + [CH2]C(=O)Cl", "bond_dissociation_enthalpy_kcal_per_mol": 76.3}

**CC(=O)CC(=O)N(C)C**

{"bond": "C-H", "radicals_formed": "[CH2]C(=O)CC(=O)N(C)C + [H] (hydrogen atom)", "bond_dissociation_enthalpy_kcal_per_mol": 96.0}
{"bond": "C-H", "radicals_formed": "CC(=O)[CH]C(=O)N(C)C + [H] (hydrogen atom)", "bond_dissociation_enthalpy_kcal_per_mol": 93.8}
{"bond": "C-H", "radicals_formed": "[CH2]N(C)C(=O)CC(C)=O + [H] (hydrogen atom)", "bond_dissociation_enthalpy_kcal_per_mol": 93.3}
{"bond": "C-N", "radicals_formed": "CC(=O)C[C]=O + C[N]C", "bond_dissociation_enthalpy_kcal_per_mol": 92.2}
{"bond": "C-N", "radicals_formed": "C[N]C(=O)CC(C)=O + [CH3] (methyl radical)", "bond_dissociation_enthalpy_kcal_per_mol": 90.2}
{"bond": "C-C", "radicals_formed": "[CH3] (methyl radical) + CN(C)C(=O)C[C]=O", "bond_dissociation_enthalpy_kcal_per_mol": 86.0}
{"bond": "C-C", "radicals_formed": "C[C]=O (acetyl radical) + [CH2]C(=O)N(C)C", "bond_dissociation_enthalpy_kcal_per_mol": 80.9}
{"bond": "C-C", "radicals_formed": "[CH2]C(C)=O + CN(C)[C]=O", "bond_dissociation_enthalpy_kcal_per_mol": 79.7}

**CC(=O)CC(=O)Oc1ccccc1**

{"bond": "C-H", "radicals_formed": "CC(=O)CC(=O)Oc1[c]cccc1 + [H] (hydrogen atom)", "bond_dissociation_enthalpy_kcal_per_mol": 114.4}
{"bond": "C-H", "radicals_formed": "CC(=O)CC(=O)Oc1cc[c]cc1 + [H] (hydrogen atom)", "bond_dissociation_enthalpy_kcal_per_mol": 113.3}
{"bond": "C-H", "radicals_formed": "CC(=O)CC(=O)Oc1c[c]ccc1 + [H] (hydrogen atom)", "bond_dissociation_enthalpy_kcal_per_mol": 112.9}
{"bond": "C-O", "radicals_formed": "CC(=O)CC([O])=O + [c]1ccccc1 (phenyl radical)", "bond_dissociation_enthalpy_kcal_per_mol": 101.6}
{"bond": "C-H", "radicals_formed": "[CH2]C(=O)CC(=O)Oc1ccccc1 + [H] (hydrogen atom)", "bond_dissociation_enthalpy_kcal_per_mol": 96.5}
{"bond": "C-H", "radicals_formed": "CC(=O)[CH]C(=O)Oc1ccccc1 + [H] (hydrogen atom)", "bond_dissociation_enthalpy_kcal_per_mol": 92.7}
{"bond": "C-C", "radicals_formed": "[CH3] (methyl radical) + O=[C]CC(=O)Oc1ccccc1", "bond_dissociation_enthalpy_kcal_per_mol": 85.6}
{"bond": "C-C", "radicals_formed": "C[C]=O (acetyl radical) + [CH2]C(=O)Oc1ccccc1", "bond_dissociation_enthalpy_kcal_per_mol": 78.4}
{"bond": "C-O", "radicals_formed": "CC(=O)C[C]=O + [O]c1ccccc1 (phenoxy radical)", "bond_dissociation_enthalpy_kcal_per_mol": 76.4}